# Conformers of N[C@@H](Cl)c1ccccc1 (calculated, isolated molecules, atoms numbered as in the SMILES, hydrogens last, ±0.4 kJ/mol)

conformer: shape, relative energy (kJ/mol)
- 1: H10-N1-C2-Cl3 -69°; N1-C2-C4-C5 107°, 0.00
- 2: H10-N1-C2-Cl3 -174°; N1-C2-C4-C5 137°, 11.24
- 3: H10-N1-C2-Cl3 173°; N1-C2-C4-C5 116°, 17.27